Reaction energies, calculated (gas phase, 298.15 K, ±0.8 kcal/mol)

| reaction | type | heat of reaction (kcal/mol) |
| --- | --- | --- |
| CS(=O)(=O)CC=CC(=O)CN + C=CC=C ⇌ CS(=O)(=O)CC1CC=CCC1C(=O)CN | Diels-Alder reaction with 1,3-butadiene | -39.5 |
| CS(=O)(=O)CC=CC(=O)CN + BrBr ⇌ CS(=O)(=O)CC(Br)C(Br)C(=O)CN | addition of bromine to the C=C bond | -22.2 |
| C#Cc1cccc(CCC(C)=O)c1 + ClCl ⇌ C#Cc1cccc(C(Cl)CC(C)=O)c1 + Cl | chlorination of a saturated carbon | -29.0 |
| C#Cc1cccc(CCC(C)=O)c1 + ClCl ⇌ C#Cc1cccc(CC(Cl)C(C)=O)c1 + Cl | chlorination of a saturated carbon | -28.2 |
| N#Cc1cccc2cc(C=O)[nH]c12 + O[N+](=O)[O-] ⇌ N#Cc1cccc2c([N+](=O)[O-])c(C=O)[nH]c12 + O | nitration of the aromatic ring with nitric acid | -26.2 |
| N#Cc1cccc2cc(C=O)[nH]c12 + ClCl ⇌ N#Cc1ccc(Cl)c2cc(C=O)[nH]c12 + Cl | chlorination of the aromatic ring | -29.2 |
| CC(Cc1ccccc1)C(=O)O + CO ⇌ COC(=O)C(C)Cc1ccccc1 + O | esterification with methanol | -5.3 |
| CC(Cc1ccccc1)C(=O)O + C ⇌ CC(=O)O + CCCc1ccccc1 | exchange of groups with methane | 3.8 |
| C#CN1CCN(C=C)CC1 + ClCl ⇌ C#CN1CCN(C=C)C(Cl)C1 + Cl | chlorination of a saturated carbon | -31.7 |
| C#CN1CCN(C=C)CC1 + BrBr ⇌ C#CN1CCN(C(Br)CBr)CC1 | addition of bromine to the C=C bond | -30.0 |
| COC1CCN(C(=O)O)C1 + CN ⇌ CNC(=O)N1CCC(OC)C1 + O | condensation of the acid with methylamine | -3.4 |
| COC1CCN(C(=O)O)C1 + ClCl ⇌ COC1CCN(C(=O)O)C1Cl + Cl | chlorination of a saturated carbon | -32.2 |
| c1cc(Cc2cnc(CC3CCCCC3)cn2)c2nc[nH]c2c1 + ClCl ⇌ Clc1ccc2[nH]cnc2c1Cc1cnc(CC2CCCCC2)cn1 + Cl | chlorination of the aromatic ring | -28.1 |
| c1cc(Cc2cnc(CC3CCCCC3)cn2)c2nc[nH]c2c1 + C ⇌ CC1CCCCC1 + Cc1cnc(Cc2cccc3[nH]cnc23)cn1 | exchange of groups with methane | 2.8 |
| CC(C)(C)c1ccc2nc(C=O)[nH]c2c1 + CO ⇌ COC(O)c1nc2ccc(C(C)(C)C)cc2[nH]1 | addition of methanol to the carbonyl group | -9.6 |
| CC(C)(C)c1ccc2nc(C=O)[nH]c2c1 + ClCl ⇌ CC(C)(C)c1cc(Cl)c2nc(C=O)[nH]c2c1 + Cl | chlorination of the aromatic ring | -28.2 |